Deprotonation enthalpies, calculated (gas phase, 298.15 K, ±2 kJ/mol)

CCC(=O)Nc1cccc(OC)c1:

ion formed: atom; deprotonation enthalpy (kJ/mol)
CCC(=O)[N-]c1cccc(OC)c1: N; 1454
C[CH-]C(=O)Nc1cccc(OC)c1: C; 1532

CCC(=O)Nc1cccc(S)c1:

CCC(=O)Nc1cccc([S-])c1: S; 1409
CCC(=O)[N-]c1cccc(S)c1: N; 1443
C[CH-]C(=O)Nc1cccc(S)c1: C; 1524

CCC(=O)Nc1cccc(SC)c1:

CCC(=O)[N-]c1cccc(SC)c1: N; 1446
C[CH-]C(=O)Nc1cccc(SC)c1: C; 1526

CCC(=O)Nc1cccc([N+](=O)[O-])c1:

CCC(=O)[N-]c1cccc([N+](=O)[O-])c1: N; 1413
C[CH-]C(=O)Nc1cccc([N+](=O)[O-])c1: C; 1499

CCCC(=O)Nc1cccc(-c2ccccc2)c1:

CCCC(=O)[N-]c1cccc(-c2ccccc2)c1: N; 1445
CC[CH-]C(=O)Nc1cccc(-c2ccccc2)c1: C; 1525

CCCC(=O)Nc1cccc(Br)c1:

CCCC(=O)[N-]c1cccc(Br)c1: N; 1431
CC[CH-]C(=O)Nc1cccc(Br)c1: C; 1513

CCCC(=O)Nc1cccc(C#N)c1:

CCCC(=O)[N-]c1cccc(C#N)c1: N; 1412
CC[CH-]C(=O)Nc1cccc(C#N)c1: C; 1496

CCCC(=O)Nc1cccc(C(=O)O)c1:

CCCC(=O)Nc1cccc(C(=O)[O-])c1: O; 1410
CCCC(=O)[N-]c1cccc(C(=O)O)c1: N; 1436
CC[CH-]C(=O)Nc1cccc(C(=O)O)c1: C; 1515